Conformers of O=[N+]([O-])C/C=C/F, computed (isolated molecules, atoms numbered as in the SMILES, hydrogens last, machine-learned potential, ±0.004 eV)

conformer: shape, energy above the lowest (eV)
1: O1-N2-C4-C5 -77°; N2-C4-C5-C6 -111°, 0.000
2: O1-N2-C4-C5 -89°; N2-C4-C5-C6 0°, 0.083